Relaxed molecules, calculated positions (Å). Atoms in no particular order

22
C8H9NO2S2
C -3.190 -0.241 2.374
O -1.786 -1.739 0.787
H -2.311 -0.156 3.005
H -2.354 1.687 0.058
N 1.547 1.886 -0.787
C 0.326 1.866 -0.396
C 2.264 0.711 -0.975
O -3.858 -0.676 -0.093
C 2.999 -1.392 -1.626
H 0.052 -0.233 0.223
H 0.912 -0.708 -1.897
C -1.770 0.793 0.240
H -0.176 2.829 -0.348
C 1.905 -0.495 -1.532
H -3.814 -1.073 2.694
H -3.768 0.680 2.365
C 4.161 -0.858 -1.146
H 5.126 -1.329 -1.075
S 3.952 0.753 -0.611
H 2.924 -2.390 -2.027
C -0.451 0.708 0.041
S -2.685 -0.625 0.727

Bonds of each atom but hydrogen, with their lengths:
C1: H3 1.085, H15 1.088, H16 1.087, S22 1.765
O2: S22 1.433
N5: C6 1.282, C7 1.389
C6: N5 1.282, H13 1.087, C21 1.461
C7: N5 1.389, C14 1.376, S19 1.727
O8: S22 1.432
C9: C14 1.418, C17 1.366, H20 1.078
C12: H4 1.083, C21 1.337, S22 1.756
C14: C7 1.376, C9 1.418, H11 1.079
C17: C9 1.366, H18 1.076, S19 1.710
S19: C7 1.727, C17 1.710
C21: C6 1.461, H10 1.082, C12 1.337
S22: C1 1.765, O2 1.433, O8 1.432, C12 1.756

Double bonds: O2=S22, N5=C6, O8=S22, C12=C21
Aromatic bonds: C7:C14, C7:S19, C9:C14, C9:C17, C17:S19

C12=C21 E: S22 and C6 on opposite sides
C6=N5 Z: C21 and C7 on the same side

SMILES: CS(=O)(=O)/C=C/C=N\c1cccs1

Atoms in the order of the SMILES: C1, S22, O2, O8, C12, C21, C6, N5, C7, C14, C9, C17, S19

---

26
C10H15N
H 0.705 -1.447 1.367
C 1.061 1.784 0.227
N 1.693 4.455 2.456
H 3.351 3.631 1.528
C -0.118 -0.930 -0.553
H 2.447 2.440 2.448
C 0.594 -0.623 0.672
H 1.452 3.805 -0.126
H 2.214 4.733 3.278
H -0.870 -3.314 -2.589
H -2.657 -4.913 -2.435
C -1.374 -2.500 -2.061
H 1.624 0.627 1.977
C 1.121 0.572 1.021
H -0.489 -2.940 -0.088
H -3.409 -2.181 -1.271
H 0.769 4.190 2.770
C -2.778 -2.927 -1.742
H -0.255 -0.143 -1.286
C 2.342 3.315 1.802
C 1.590 2.976 0.556
H -4.280 -4.406 -1.709
C -3.265 -4.146 -1.972
H 0.539 1.724 -0.720
C -0.614 -2.147 -0.819
H -1.391 -1.636 -2.728

Bonds of each atom but hydrogen, with their lengths:
C2: C14 1.450, C21 1.345, H24 1.083
N3: H9 1.012, H17 1.011, C20 1.466
C5: C7 1.450, H19 1.084, C25 1.341
C7: H1 1.084, C5 1.450, C14 1.352
C12: H10 1.093, C18 1.502, C25 1.498, H26 1.092
C14: C2 1.450, C7 1.352, H13 1.082
C18: C12 1.502, H16 1.085, C23 1.333
C20: N3 1.466, H4 1.092, H6 1.093, C21 1.494
C21: C2 1.345, H8 1.082, C20 1.494
C23: H11 1.083, C18 1.333, H22 1.080
C25: C5 1.341, C12 1.498, H15 1.086

Double bonds: C2=C21, C5=C25, C7=C14, C18=C23

C25=C5 E: C12 and C7 on opposite sides
C7=C14 Z: C5 and C2 on the same side
C2=C21 Z: C14 and C20 on the same side

SMILES: C=CC/C=C/C=C\C=C/CN

Atoms in the order of the SMILES: C23, C18, C12, C25, C5, C7, C14, C2, C21, C20, N3